Calculated tautomeric equilibria (gas phase, 298.15 K, ±2 kJ/mol):

tautomer A	tautomer B	ΔH (A to B) (kJ/mol)	ΔG (A to B) (kJ/mol)	B at equilibrium (%)
NC(O)CCC(=O)O	NC(O)CC=C(O)O	84	87	<1
C=Cc1cc(CO)n[nH]1	C=Cc1cc(CO)[nH]n1	-1	0	47
C=Cc1cc(CO)n[nH]1	CC=C1C=C(CO)N=N1	81	81	<1
CC(=O)c1ccc(C#N)[nH]1	CC(=O)C1=CCC(C#N)=N1	92	91	<1
CC(=O)c1ccc(C#N)[nH]1	CC(=O)C1C=CC(C#N)=N1	102	102	<1
CC(=O)c1ccc(C#N)[nH]1	CC(O)=C1C=CC(C#N)=N1	61	64	<1
CC(=O)c1ccc(C#N)[nH]1	C=C(O)C1=CCC(C#N)=N1	130	133	<1
COC(=O)c1cccc(NC(=O)CBr)c1	COC(=O)c1cccc(N=C(O)CBr)c1	52	54	<1
COC(=O)c1cccc(NC(=O)CBr)c1	COC(=O)c1cccc(NC(O)=CBr)c1	96	98	<1
CC(CCN)C(=O)O	CC(CCN)=C(O)O	85	82	<1
C#CC1CCC(OC(C)=O)CC1	C#CC1CCC(OC(=C)O)CC1	111	115	<1
CC(C)c1cccc(C(=O)NCF)c1	CC(C)c1cccc(C(O)=NCF)c1	47	48	<1
COC(=O)C1CCN(NC(C)=O)CC1	COC(O)=C1CCN(N=C(C)O)CC1	133	135	<1
COC(=O)C1CCN(NC(C)=O)CC1	C=C(O)NN1CCC(=C(O)OC)CC1	204	205	<1
COC(=O)C1CCN(NC(C)=O)CC1	COC(=O)C1CCN(N=C(C)O)CC1	20	24	<1
COC(=O)C1CCN(NC(C)=O)CC1	COC(O)=C1CCN(NC(C)=O)CC1	115	112	<1